Relaxed molecules: calculated positions (pm); atoms in the order of the SMILES, hydrogens last

CC#CCC(=O)/C=C(/O)SC

atom  x (pm)  y (pm)  z (pm)
C1    -283.7  -264.5  59.3
C2    -241.1  -135.2  6.6
C3    -206.8  -28.1   -37.0
C4    -161.0  100.5   -88.8
C5    -11.5   124.5   -67.9
O6    55.7    167.8   -159.9
C7    37.4    99.0    67.1
C8    164.3   114.2   110.5
O9    185.2   115.7   244.5
S10   312.0   135.7   19.2
C11   297.2   17.9    -116.5
H12   -331.8  -252.7  156.2
H13   -354.6  -312.1  -8.3
H14   -198.4  -331.0  71.4
H15   -214.6  181.6   -38.6
H16   -180.4  109.4   -195.5
H17   -35.8   73.1    142.3
H18   279.0   100.3   260.5
H19   399.3   -6.5    -144.7
H20   243.1   62.2    -199.3
H21   246.5   -71.5   -81.3

Bonds of each atom but hydrogen, with their lengths:
C1: C2 146.0, H12 108.8, H13 108.9, H14 108.8
C2: C1 146.0, C3 120.6
C3: C2 120.6, C4 146.0
C4: C3 146.0, C5 152.8, H15 109.4, H16 108.8
C5: C4 152.8, O6 121.9, C7 145.8
O6: C5 121.9
C7: C5 145.8, C8 135.0, H17 108.1
C8: C7 135.0, O9 135.6, S10 175.0
O9: C8 135.6, H18 96.4
S10: C8 175.0, C11 180.3
C11: S10 180.3, H19 108.7, H20 108.4, H21 108.6

CC(C)OC(=O)Cc1ccc(F)cc1

atom  x (pm)  y (pm)  z (pm)
C1    -148.4  -103.4  -322.0
C2    -92.8   -153.0  -190.6
C3    -196.3  -157.3  -80.2
O4    11.6    -59.3   -154.0
C5    103.9   -104.2  -67.7
O6    109.2   -217.2  -26.1
C7    196.7   7.0     -25.3
C8    135.5   81.1    91.0
C9    140.1   26.4    219.3
C10   81.2    91.6    326.8
C11   17.5    212.2   303.9
F12   -39.4   276.3   407.5
C13   10.4    269.3   178.2
C14   69.9    202.4   71.8
H15   -70.4   -98.7   -397.7
H16   -226.5  -170.8  -356.7
H17   -191.3  -4.0    -310.0
H18   -46.4   -250.7  -202.2
H19   -151.7  -191.2  13.0
H20   -239.3  -58.3   -65.4
H21   -276.3  -226.3  -107.1
H22   212.7   74.8    -108.9
H23   291.3   -38.3   3.5
H24   189.8   -68.5   234.8
H25   84.3    50.8    426.7
H26   -40.5   363.6   164.8
H27   64.9    245.2   -27.4

Bonds of each atom but hydrogen, with their lengths:
C1: C2 151.1, H15 108.8, H16 108.8, H17 108.9
C2: C1 151.1, C3 151.4, O4 145.0, H18 108.8
C3: C2 151.4, H19 108.7, H20 108.9, H21 109.0
O4: C2 145.0, C5 134.1
C5: O4 134.1, O6 120.5, C7 150.9
O6: C5 120.5
C7: C5 150.9, C8 150.9, H22 108.8, H23 108.8
C8: C7 150.9, C9 139.5, C14 139.2
C9: C8 139.5, C10 138.8, H24 108.2
C10: C9 138.8, C11 138.3, H25 108.0
C11: C10 138.3, F12 134.5, C13 138.2
F12: C11 134.5
C13: C11 138.2, C14 139.1, H26 108.0
C14: C8 139.2, C13 139.1, H27 108.2

C#C[C@H]1C[C@@H]1/C=C/c1ccccc1

atom  x (pm)  y (pm)  z (pm)
C1    263.0   -94.2   -485.0
C2    195.1   -50.6   -395.3
C3    113.2   -0.4    -288.4
C4    -37.2   -13.2   -297.2
C5    37.4    -98.6   -199.9
C6    33.1    -74.5   -54.2
C7    -61.0   -3.0    8.8
C8    -66.7   25.6    152.6
C9    38.9    -2.8    240.2
C10   27.9    25.2    375.7
C11   -88.2   82.8    426.7
C12   -193.2  112.3   340.7
C13   -182.2  84.0    205.1
H14   322.8   -131.9  -564.2
H15   150.2   87.8    -238.3
H16   -94.8   69.8    -259.5
H17   -76.7   -60.9   -385.6
H18   51.3    -201.8  -229.3
H19   113.9   -119.2  2.7
H20   -143.2  37.2    -49.4
H21   130.4   -46.0   202.4
H22   110.4   2.6     441.7
H23   -96.2   104.8   532.1
H24   -283.8  157.4   379.0
H25   -264.3  107.1   138.5

Bonds of each atom but hydrogen, with their lengths:
C1: C2 120.7, H14 106.2
C2: C1 120.7, C3 143.7
C3: C2 143.7, C4 151.2, C5 152.4, H15 108.0
C4: C3 151.2, C5 149.4, H16 107.8, H17 107.9
C5: C3 152.4, C4 149.4, C6 147.7, H18 108.2
C6: C5 147.7, C7 133.9, H19 108.5
C7: C6 133.9, C8 146.7, H20 108.4
C8: C7 146.7, C9 140.1, C13 139.7
C9: C8 140.1, C10 138.8, H21 108.0
C10: C9 138.8, C11 139.3, H22 108.0
C11: C10 139.3, C12 138.9, H23 108.0
C12: C11 138.9, C13 139.0, H24 108.2
C13: C8 139.7, C12 139.0, H25 108.2